Computed interaction energies (isolated molecules, molecules kept rigid in the shapes that they have in contact, zero with the same shapes far apart, ±0.1 kcal/mol):

formamide, NC=O and dimethyl sulfoxide, CS(C)=O, H···O

{"distance_angstrom": 1.43, "energy_kcal_per_mol": -5.9}
{"distance_angstrom": 1.63, "energy_kcal_per_mol": -12.4}
{"distance_angstrom": 1.83, "energy_kcal_per_mol": -13.8}
{"distance_angstrom": 2.03, "energy_kcal_per_mol": -13.0}
{"distance_angstrom": 2.23, "energy_kcal_per_mol": -11.5}
{"distance_angstrom": 2.53, "energy_kcal_per_mol": -9.0}
{"distance_angstrom": 2.83, "energy_kcal_per_mol": -6.9}
{"distance_angstrom": 3.33, "energy_kcal_per_mol": -4.4}
{"distance_angstrom": 3.83, "energy_kcal_per_mol": -2.9}
{"distance_angstrom": 4.83, "energy_kcal_per_mol": -1.4}
{"distance_angstrom": 5.83, "energy_kcal_per_mol": -0.8}
{"distance_angstrom": 7.83, "energy_kcal_per_mol": -0.4}

C[SiH2]CC#N and bromomethane, CBr, C···Br

{"distance_angstrom": 3.33, "energy_kcal_per_mol": -3.1}
{"distance_angstrom": 3.53, "energy_kcal_per_mol": -4.6}
{"distance_angstrom": 3.73, "energy_kcal_per_mol": -5.0}
{"distance_angstrom": 3.93, "energy_kcal_per_mol": -4.8}
{"distance_angstrom": 4.13, "energy_kcal_per_mol": -4.3}
{"distance_angstrom": 4.43, "energy_kcal_per_mol": -3.5}
{"distance_angstrom": 4.73, "energy_kcal_per_mol": -2.8}
{"distance_angstrom": 5.23, "energy_kcal_per_mol": -1.8}
{"distance_angstrom": 5.73, "energy_kcal_per_mol": -1.2}
{"distance_angstrom": 6.73, "energy_kcal_per_mol": -0.6}
{"distance_angstrom": 7.73, "energy_kcal_per_mol": -0.3}
{"distance_angstrom": 9.73, "energy_kcal_per_mol": -0.1}

C#C[C@@H](Br)CCl and c1cnc[nH]1, Br···C

{"distance_angstrom": 3.43, "energy_kcal_per_mol": -3.7}
{"distance_angstrom": 3.63, "energy_kcal_per_mol": -6.0}
{"distance_angstrom": 3.83, "energy_kcal_per_mol": -6.6}
{"distance_angstrom": 4.03, "energy_kcal_per_mol": -6.3}
{"distance_angstrom": 4.23, "energy_kcal_per_mol": -5.6}
{"distance_angstrom": 4.53, "energy_kcal_per_mol": -4.4}
{"distance_angstrom": 4.83, "energy_kcal_per_mol": -3.4}
{"distance_angstrom": 5.33, "energy_kcal_per_mol": -2.1}
{"distance_angstrom": 5.83, "energy_kcal_per_mol": -1.3}
{"distance_angstrom": 6.83, "energy_kcal_per_mol": -0.6}
{"distance_angstrom": 7.83, "energy_kcal_per_mol": -0.3}
{"distance_angstrom": 9.83, "energy_kcal_per_mol": -0.1}

tetramethylammonium, C[N+](C)(C)C and methanethiol, CS, H···S

{"distance_angstrom": 2.40, "energy_kcal_per_mol": -6.4}
{"distance_angstrom": 2.60, "energy_kcal_per_mol": -7.7}
{"distance_angstrom": 2.80, "energy_kcal_per_mol": -8.0}
{"distance_angstrom": 3.00, "energy_kcal_per_mol": -7.8}
{"distance_angstrom": 3.20, "energy_kcal_per_mol": -7.3}
{"distance_angstrom": 3.50, "energy_kcal_per_mol": -6.4}
{"distance_angstrom": 3.80, "energy_kcal_per_mol": -5.5}
{"distance_angstrom": 4.30, "energy_kcal_per_mol": -4.4}
{"distance_angstrom": 4.80, "energy_kcal_per_mol": -3.5}
{"distance_angstrom": 5.80, "energy_kcal_per_mol": -2.4}
{"distance_angstrom": 6.80, "energy_kcal_per_mol": -1.7}
{"distance_angstrom": 8.80, "energy_kcal_per_mol": -1.1}

aniline, Nc1ccccc1 and toluene, Cc1ccccc1, C···C

{"distance_angstrom": 3.02, "energy_kcal_per_mol": -2.9}
{"distance_angstrom": 3.22, "energy_kcal_per_mol": -5.8}
{"distance_angstrom": 3.42, "energy_kcal_per_mol": -6.5}
{"distance_angstrom": 3.62, "energy_kcal_per_mol": -6.1}
{"distance_angstrom": 3.82, "energy_kcal_per_mol": -5.4}
{"distance_angstrom": 4.12, "energy_kcal_per_mol": -4.1}
{"distance_angstrom": 4.42, "energy_kcal_per_mol": -3.1}
{"distance_angstrom": 4.92, "energy_kcal_per_mol": -1.9}
{"distance_angstrom": 5.42, "energy_kcal_per_mol": -1.1}
{"distance_angstrom": 6.42, "energy_kcal_per_mol": -0.5}
{"distance_angstrom": 7.42, "energy_kcal_per_mol": -0.2}
{"distance_angstrom": 9.42, "energy_kcal_per_mol": -0.1}

O=C(O)CCP and thiophene, c1ccsc1, H···S

{"distance_angstrom": 2.43, "energy_kcal_per_mol": -2.4}
{"distance_angstrom": 2.63, "energy_kcal_per_mol": -4.6}
{"distance_angstrom": 2.83, "energy_kcal_per_mol": -5.1}
{"distance_angstrom": 3.03, "energy_kcal_per_mol": -4.8}
{"distance_angstrom": 3.23, "energy_kcal_per_mol": -4.2}
{"distance_angstrom": 3.53, "energy_kcal_per_mol": -3.2}
{"distance_angstrom": 3.83, "energy_kcal_per_mol": -2.4}
{"distance_angstrom": 4.33, "energy_kcal_per_mol": -1.4}
{"distance_angstrom": 4.83, "energy_kcal_per_mol": -0.9}
{"distance_angstrom": 5.83, "energy_kcal_per_mol": -0.3}
{"distance_angstrom": 6.83, "energy_kcal_per_mol": -0.2}
{"distance_angstrom": 8.83, "energy_kcal_per_mol": 0.0}